## Calculated tautomeric equilibria (isolated molecules, 298.15 K, from a machine-learned potential, ±1.2 kJ/mol)

tautomer A,tautomer B,ΔH (A to B) (kJ/mol),ΔG (A to B) (kJ/mol)
CC=CC=CN,CC=CCC=N,13.0,11.3